**Conformers (computed, isolated molecules, atoms numbered as in the SMILES, hydrogens last, from a machine-learned potential, ±0.004 eV)**

**CP(C)CNC(=O)[C@H](N)CCl**

{"conformer": "1", "shape": "C1-P2-C4-N5 52°; P2-C4-N5-C6 -101°; C4-N5-C6-O7 -1°; N5-C6-C8-N9 -12°; C6-C8-N9-H22 -88°; hydrogen bond N5-H···N9 2.13 Å", "delta_e_ev": 0.000}
{"conformer": "2", "shape": "C1-P2-C4-N5 -49°; P2-C4-N5-C6 98°; C4-N5-C6-O7 5°; N5-C6-C8-N9 -17°; C6-C8-N9-H22 -78°", "delta_e_ev": 0.034}
{"conformer": "3", "shape": "C1-P2-C4-N5 -174°; P2-C4-N5-C6 103°; C4-N5-C6-O7 2°; N5-C6-C8-N9 -10°; C6-C8-N9-H22 -87°; hydrogen bond N5-H···N9 2.14 Å", "delta_e_ev": 0.053}
{"conformer": "4", "shape": "C1-P2-C4-N5 173°; P2-C4-N5-C6 -103°; C4-N5-C6-O7 -3°; N5-C6-C8-N9 14°; C6-C8-N9-H22 -162°", "delta_e_ev": 0.057}
{"conformer": "5", "shape": "C1-P2-C4-N5 -73°; P2-C4-N5-C6 104°; C4-N5-C6-O7 2°; N5-C6-C8-N9 15°; C6-C8-N9-H22 82°; hydrogen bond N5-H···N9 2.15 Å", "delta_e_ev": 0.062}

**C=CCCSSC[N+](=O)[O-]**

{"conformer": "1", "shape": "C1-C2-C3-C4 115°; C2-C3-C4-S5 177°; C3-C4-S5-S6 -63°; C4-S5-S6-C7 -88°; S5-S6-C7-N8 76°", "delta_e_ev": 0.000}
{"conformer": "2", "shape": "C1-C2-C3-C4 125°; C2-C3-C4-S5 -58°; C3-C4-S5-S6 -47°; C4-S5-S6-C7 -85°; S5-S6-C7-N8 80°", "delta_e_ev": 0.003}
{"conformer": "3", "shape": "C1-C2-C3-C4 113°; C2-C3-C4-S5 178°; C3-C4-S5-S6 62°; C4-S5-S6-C7 87°; S5-S6-C7-N8 -78°", "delta_e_ev": 0.006}
{"conformer": "4", "shape": "C1-C2-C3-C4 -121°; C2-C3-C4-S5 -65°; C3-C4-S5-S6 -62°; C4-S5-S6-C7 -88°; S5-S6-C7-N8 77°", "delta_e_ev": 0.014}
{"conformer": "5", "shape": "C1-C2-C3-C4 -120°; C2-C3-C4-S5 -177°; C3-C4-S5-S6 -177°; C4-S5-S6-C7 -90°; S5-S6-C7-N8 76°", "delta_e_ev": 0.032}

**CNCO**

{"conformer": "1", "shape": "C1-N2-C3-O4 -64°; N2-C3-O4-H11 76°", "delta_e_ev": 0.000}
{"conformer": "2", "shape": "C1-N2-C3-O4 -62°; N2-C3-O4-H11 176°", "delta_e_ev": 0.027}
{"conformer": "3", "shape": "C1-N2-C3-O4 174°; N2-C3-O4-H11 -49°", "delta_e_ev": 0.036}
{"conformer": "4", "shape": "C1-N2-C3-O4 77°; N2-C3-O4-H11 -154°", "delta_e_ev": 0.159}
{"conformer": "5", "shape": "C1-N2-C3-O4 178°; N2-C3-O4-H11 163°", "delta_e_ev": 0.185}